## Bonds broken and formed (computed, gas phase, 298.15 K, bond dissociation enthalpies in kJ/mol, from a machine-learned potential, ±2 kJ/mol)

CSc1cc(C(C)=O)[nH]n1 + hydrogen sulfide (S) -> CC(=O)c1cc(S)n[nH]1 + methanethiol (CS); broken C-S in CSc1cc(C(C)=O)[nH]n1 384.1, S-H in hydrogen sulfide (S) 380.5; formed C-S in CC(=O)c1cc(S)n[nH]1 386.4, S-H in methanethiol (CS) 360.3; ΔH 764.6 - 746.7 = 17.9 kJ/mol

FC(F)(F)c1cccc(-c2ccccc2)n1 + hydrogen peroxide (OO) -> Oc1cccc(-c2ccccc2)n1 + OC(F)(F)F; broken C-C in FC(F)(F)c1cccc(-c2ccccc2)n1 436.0, O-O in hydrogen peroxide (OO) 209.5; formed C-O in Oc1cccc(-c2ccccc2)n1 479.4, C-O in OC(F)(F)F 479.6; ΔH 645.5 - 959.0 = -313.5 kJ/mol